## Conformers, calculated (gas phase, atoms numbered as in the SMILES, hydrogens last, machine-learned potential, ±0.4 kJ/mol)

### NCC/C=C\c1cccc(C2CC2)c1

conformer	shape	relative energy (kJ/mol)
1	H15-N1-C2-C3 -178°; N1-C2-C3-C4 -64°; C2-C3-C4-C5 114°; C4-C5-C6-C7 141°; C9-C10-C11-C12 -142°	0.0
2	H15-N1-C2-C3 -65°; N1-C2-C3-C4 64°; C2-C3-C4-C5 -115°; C4-C5-C6-C7 41°; C9-C10-C11-C12 61°	7.7
3	H15-N1-C2-C3 55°; N1-C2-C3-C4 -65°; C2-C3-C4-C5 122°; C4-C5-C6-C7 -139°; C9-C10-C11-C12 140°	10.6
4	H15-N1-C2-C3 55°; N1-C2-C3-C4 -65°; C2-C3-C4-C5 119°; C4-C5-C6-C7 45°; C9-C10-C11-C12 59°	11.0
5	H15-N1-C2-C3 55°; N1-C2-C3-C4 -66°; C2-C3-C4-C5 102°; C4-C5-C6-C7 53°; C9-C10-C11-C12 -53°	11.3

### CS(=O)(=O)[C@@H](O)C(=O)C[C@@H]1CO1

conformer	shape	relative energy (kJ/mol)
1	C1-S2-C5-O6 49°; S2-C5-O6-H17 107°; S2-C5-C7-O8 -114°; C5-C7-C9-C10 40°; C7-C9-C10-C11 122°; hydrogen bond O6-H···O8 1.96 Å	0.0
2	C1-S2-C5-O6 47°; S2-C5-O6-H17 108°; S2-C5-C7-O8 -115°; C5-C7-C9-C10 90°; C7-C9-C10-C11 37°; hydrogen bond O6-H···O8 1.97 Å	0.5
3	C1-S2-C5-O6 46°; S2-C5-O6-H17 108°; S2-C5-C7-O8 -115°; C5-C7-C9-C10 179°; C7-C9-C10-C11 -95°; hydrogen bond O6-H···O8 1.96 Å	4.7
4	C1-S2-C5-O6 47°; S2-C5-O6-H17 108°; S2-C5-C7-O8 -116°; C5-C7-C9-C10 -111°; C7-C9-C10-C11 -85°; hydrogen bond O6-H···O8 1.97 Å	5.3
5	C1-S2-C5-O6 -49°; S2-C5-O6-H17 111°; S2-C5-C7-O8 -105°; C5-C7-C9-C10 92°; C7-C9-C10-C11 39°; hydrogen bond O6-H···O8 2.00 Å	7.1

### CS(=O)(=O)[C@@H](O)C(=O)C[C@H]1CO1

conformer	shape	relative energy (kJ/mol)
1	C1-S2-C5-O6 48°; S2-C5-O6-H17 106°; S2-C5-C7-O8 -114°; C5-C7-C9-C10 80°; C7-C9-C10-C11 -136°; hydrogen bond O6-H···O8 1.99 Å	0.0
2	C1-S2-C5-O6 46°; S2-C5-O6-H17 108°; S2-C5-C7-O8 -114°; C5-C7-C9-C10 -126°; C7-C9-C10-C11 99°; hydrogen bond O6-H···O8 1.96 Å	2.6
3	C1-S2-C5-O6 45°; S2-C5-O6-H17 112°; S2-C5-C7-O8 -120°; C5-C7-C9-C10 149°; C7-C9-C10-C11 -149°; hydrogen bond O6-H···O8 1.96 Å	3.3
4	C1-S2-C5-O6 43°; S2-C5-O6-H17 107°; S2-C5-C7-O8 -114°; C5-C7-C9-C10 -165°; C7-C9-C10-C11 94°; hydrogen bond O6-H···O8 1.95 Å	4.0